**Reaction energies (computed, isolated molecules, 298.15 K, from a machine-learned potential, ±4 kJ/mol)**

reaction: type, reaction enthalpy (kJ/mol), ΔG (kJ/mol)
- C=C(COC=Cc1cccs1)CC(=O)O + C = C=COCC(=C)CC(=O)O + Cc1cccs1: exchange of groups with methane, 31, 17
- C=C(COC=Cc1cccs1)CC(=O)O + ClCl = C=C(COC=Cc1sccc1Cl)CC(=O)O + Cl: chlorination of the aromatic ring, -114, -108
- C=C(COC=Cc1cccs1)CC(=O)O = C=C(C)COC=Cc1cccs1 + O=C=O: loss of carbon dioxide, -26, -74
- C=C(COC=Cc1cccs1)CC(=O)O + ClCl = C=C(COC=Cc1cccs1)C(Cl)C(=O)O + Cl: chlorination of a saturated carbon, -95, -90
- C=C(COC=Cc1cccs1)CC(=O)O + Cl = CC(Cl)(COC=Cc1cccs1)CC(=O)O: addition of hydrogen chloride to the C=C bond, -63, -17
- C=C(COC=Cc1cccs1)CC(=O)O + C = C=CCOC=Cc1cccs1 + CCC(=O)O: exchange of groups with methane, 27, 13
- C=C(COC=Cc1cccs1)CC(=O)O + [H][H] = C=C(COCCc1cccs1)CC(=O)O: hydrogenation of the C=C bond, -93, -58
- C=C(COC=Cc1cccs1)CC(=O)O + O[N+](=O)[O-] = C=C(COC=Cc1cc([N+](=O)[O-])cs1)CC(=O)O + O: nitration of the aromatic ring with nitric acid, -121, -114
- C=C(COC=Cc1cccs1)c1cccs1 + ClCl = C=C(c1cccs1)C(Cl)OC=Cc1cccs1 + Cl: chlorination of a saturated carbon, -122, -120
- C=C(COC=Cc1cccs1)c1cccs1 + [H][H] = CC(COC=Cc1cccs1)c1cccs1: hydrogenation of the C=C bond, -116, -82
- C=C(COC=Cc1cccs1)c1cccs1 + O[N+](=O)[O-] = C=C(COC=Cc1sccc1[N+](=O)[O-])c1cccs1 + O: nitration of the aromatic ring with nitric acid, -117, -111
- C=C(COC=Cc1cccs1)c1cccs1 + ClCl = C=C(COC=Cc1ccc(Cl)s1)c1cccs1 + Cl: chlorination of the aromatic ring, -101, -101
- C=C(COC=Cc1cccs1)c1cccs1 + BrBr = C=C(COC(Br)C(Br)c1cccs1)c1cccs1: addition of bromine to the C=C bond, -110, -59
- C=C(COC=Cc1cccs1)c1cccs1 + O = OCC(COC=Cc1cccs1)c1cccs1: addition of water to the C=C bond, -19, 26
- C=C(COC=Cc1cccs1)c1cccs1 + ClCl = C=C(COC=Cc1cccs1)c1sccc1Cl + Cl: chlorination of the aromatic ring, -108, -105
- C=C(COC=Cc1cccs1)c1cccs1 + [H][H] = C=C(COCCc1cccs1)c1cccs1: hydrogenation of the C=C bond, -99, -62
- C=C(Cl)COC=CC1CCC1 + BrBr = ClC(Br)(CBr)COC=CC1CCC1: addition of bromine to the C=C bond, -104, -53
- C=C(Cl)COC=CC1CCC1 + Br = CC(Cl)(Br)COC=CC1CCC1: addition of hydrogen bromide to the C=C bond, -68, -21
- C=C(Cl)COC=CC1CCC1 + ClCl = C=C(Cl)COC=CC1CCC1Cl + Cl: chlorination of a saturated carbon, -138, -133
- C=C(Cl)COC=CC1CCC1 + BrBr = C=C(Cl)COC(Br)C(Br)C1CCC1: addition of bromine to the C=C bond, -124, -72
- C=C(Cl)COC=CC1CCC1 + Cl = ClCC(Cl)COC=CC1CCC1: addition of hydrogen chloride to the C=C bond, -60, -14
- C=C(Cl)COC=CC1CCC1 + [H][H] = C=C(Cl)COC=CC(C)CC: opening of the four-membered ring with hydrogen, -144, -113
- C=C(Cl)COC=CC1CCC1 + C = C=C(C)Cl + COC=CC1CCC1: exchange of groups with methane, 13, 3
- C=C(Cl)COC=CC1CCC1 + Br = C=C(Cl)COC(Br)CC1CCC1: addition of hydrogen bromide to the C=C bond, -74, -29
- C=C(Cl)COC=COc1ccccc1 + ClCl = C=C(Cl)C(Cl)OC=COc1ccccc1 + Cl: chlorination of a saturated carbon, -119, -118
- C=C(Cl)COC=COc1ccccc1 + C = C=CCl + CCOC=COc1ccccc1: exchange of groups with methane, 25, 11
- C=C(Cl)COC=COc1ccccc1 + O = CC(O)(Cl)COC=COc1ccccc1: addition of water to the C=C bond, -71, -22
- C=C(Cl)COC=COc1ccccc1 + O = C=C(Cl)COC(O)COc1ccccc1: addition of water to the C=C bond, -67, -20
- C=C(Cl)COC=COc1ccccc1 + BrBr = C=C(Cl)COC(Br)C(Br)Oc1ccccc1: addition of bromine to the C=C bond, -120, -73
- C=C(Cl)COC=COc1ccccc1 + ClCl = C=C(Cl)COC=COc1ccc(Cl)cc1 + Cl: chlorination of the aromatic ring, -117, -117
- C=C(Cl)COC=COc1ccccc1 + [H][H] = C=C(Cl)COCCOc1ccccc1: hydrogenation of the C=C bond, -117, -82
- C=C(Cl)COC=COc1ccccc1 + C = C=C(C)Cl + COC=COc1ccccc1: exchange of groups with methane, 17, 3
- C=C(Cl)COC=Cc1ccc(C#N)cc1 + ClCl = C=C(Cl)C(Cl)OC=Cc1ccc(C#N)cc1 + Cl: chlorination of a saturated carbon, -118, -116
- C=C(Cl)COC=Cc1ccc(C#N)cc1 + ClCl = C=C(Cl)COC=Cc1ccc(C#N)cc1Cl + Cl: chlorination of the aromatic ring, -115, -112
- C=C(Cl)COC=Cc1ccc(C#N)cc1 + [H][H] = CC(Cl)COC=Cc1ccc(C#N)cc1: hydrogenation of the C=C bond, -131, -95
- C=C(Cl)COC=Cc1ccc(C#N)cc1 + C=CC=C = N#Cc1ccc(C=COCC2(Cl)CC=CCC2)cc1: Diels-Alder reaction with 1,3-butadiene, -179, -115
- C=C(Cl)COC=Cc1ccc(C#N)cc1 + C = C=COCC(=C)Cl + Cc1ccc(C#N)cc1: exchange of groups with methane, 25, 11
- C=C(Cl)COC=Cc1ccc(C#N)cc1 + Br = C=C(Cl)COCC(Br)c1ccc(C#N)cc1: addition of hydrogen bromide to the C=C bond, -44, 3
- C=C(Cl)COC=Cc1ccc(C#N)cc1 + Cl = C=C(Cl)COCC(Cl)c1ccc(C#N)cc1: addition of hydrogen chloride to the C=C bond, -34, 12
- C=C(Cl)COC=Cc1ccc(C#N)cc1 + [H][H] = C=C(Cl)COCCc1ccc(C#N)cc1: hydrogenation of the C=C bond, -99, -63
- C=C(Cl)COC=Cc1ccc(C)cc1 + [H][H] = Cc1ccc(C=COCC(C)Cl)cc1: hydrogenation of the C=C bond, -131, -96
- C=C(Cl)COC=Cc1ccc(C)cc1 + O = C=C(Cl)COCC(O)c1ccc(C)cc1: addition of water to the C=C bond, -25, 22
- C=C(Cl)COC=Cc1ccc(C)cc1 + O = Cc1ccc(C=COCC(C)(O)Cl)cc1: addition of water to the C=C bond, -73, -25
- C=C(Cl)COC=Cc1ccc(C)cc1 + Br = C=C(Cl)COC(Br)Cc1ccc(C)cc1: addition of hydrogen bromide to the C=C bond, -72, -26
- C=C(Cl)COC=Cc1ccc(C)cc1 + ClCl = C=C(Cl)COC=Cc1ccc(CCl)cc1 + Cl: chlorination of a saturated carbon, -112, -107
- C=C(Cl)COC=Cc1ccc(C)cc1 + Br = Cc1ccc(C=COCC(C)(Cl)Br)cc1: addition of hydrogen bromide to the C=C bond, -66, -20
- C=C(Cl)COC=Cc1ccc(C)cc1 + C=CC=C = Cc1ccc(C=COCC2(Cl)CC=CCC2)cc1: Diels-Alder reaction with 1,3-butadiene, -179, -115
- C=C(Cl)COC=Cc1ccc(C)cc1 + Cl = C=C(Cl)COCC(Cl)c1ccc(C)cc1: addition of hydrogen chloride to the C=C bond, -42, 4